Conformers, computed (gas phase, atoms numbered as in the SMILES, hydrogens last, from a machine-learned potential, ±0.1 kcal/mol)

O=C([SiH3])Cc1cccs1:

conformer	shape	energy above the lowest (kcal/mol)
1	O1-C2-C4-C5 135°; C2-C4-C5-C6 99°	0.00
2	O1-C2-C4-C5 -124°; C2-C4-C5-C6 71°	0.40

CP(C)CC[C@@H](Br)c1cccs1:

conformer	shape	energy above the lowest (kcal/mol)
1	C1-P2-C4-C5 -77°; P2-C4-C5-C6 -62°; C4-C5-C6-Br7 177°; C5-C6-C8-C9 125°	0.00
2	C1-P2-C4-C5 -72°; P2-C4-C5-C6 -178°; C4-C5-C6-Br7 176°; C5-C6-C8-C9 129°	0.13
3	C1-P2-C4-C5 75°; P2-C4-C5-C6 -179°; C4-C5-C6-Br7 174°; C5-C6-C8-C9 130°	0.32
4	C1-P2-C4-C5 80°; P2-C4-C5-C6 64°; C4-C5-C6-Br7 64°; C5-C6-C8-C9 135°	0.47
5	C1-P2-C4-C5 177°; P2-C4-C5-C6 177°; C4-C5-C6-Br7 64°; C5-C6-C8-C9 131°	0.70

COCNc1cccc(C(F)(F)F)c1:

conformer	shape	energy above the lowest (kcal/mol)
1	C1-O2-C3-N4 63°; O2-C3-N4-C5 60°; C3-N4-C5-C6 8°; C8-C9-C10-F11 92°	0.00
2	C1-O2-C3-N4 -64°; O2-C3-N4-C5 -80°; C3-N4-C5-C6 21°; C8-C9-C10-F11 93°	0.03
3	C1-O2-C3-N4 -64°; O2-C3-N4-C5 -79°; C3-N4-C5-C6 -160°; C8-C9-C10-F11 22°	0.13
4	C1-O2-C3-N4 -175°; O2-C3-N4-C5 65°; C3-N4-C5-C6 -170°; C8-C9-C10-F11 -150°	0.68
5	C1-O2-C3-N4 -177°; O2-C3-N4-C5 65°; C3-N4-C5-C6 13°; C8-C9-C10-F11 -28°	0.89

C[C@@]1(C(=O)OC[N+](=O)[O-])C[C@]1(C#N)S(=O)(=O)COC(F)(F)F:

conformer	shape	energy above the lowest (kcal/mol)
1	C1-C2-C3-O4 109°; C2-C3-O5-C6 177°; C3-O5-C6-N7 -80°; O5-C6-N7-O8 1°; C10-C11-S14-O15 -50°	0.00
2	C1-C2-C3-O4 -68°; C2-C3-O5-C6 -174°; C3-O5-C6-N7 78°; O5-C6-N7-O8 -1°; C10-C11-S14-O15 -35°	0.68
3	C1-C2-C3-O4 -68°; C2-C3-O5-C6 -175°; C3-O5-C6-N7 78°; O5-C6-N7-O8 179°; C10-C11-S14-O15 97°	1.01
4	C1-C2-C3-O4 -66°; C2-C3-O5-C6 -178°; C3-O5-C6-N7 79°; O5-C6-N7-O8 179°; C10-C11-S14-O15 96°	1.59

CC#C[C@@H](NCC(C)=O)C(=O)O:

conformer	shape	energy above the lowest (kcal/mol)
1	C3-C4-N5-C6 -159°; C4-N5-C6-C7 74°; N5-C6-C7-C8 -170°; C3-C4-C10-O11 87°; C4-C10-O12-H23 -5°; hydrogen bond O12-H···N5 1.97 Å	0.00
2	C3-C4-N5-C6 -53°; C4-N5-C6-C7 159°; N5-C6-C7-C8 163°; C3-C4-C10-O11 -94°; C4-C10-O12-H23 -177°	0.98
3	C3-C4-N5-C6 -179°; C4-N5-C6-C7 -86°; N5-C6-C7-C8 164°; C3-C4-C10-O11 151°; C4-C10-O12-H23 -171°	1.26
4	C3-C4-N5-C6 57°; C4-N5-C6-C7 155°; N5-C6-C7-C8 167°; C3-C4-C10-O11 -124°; C4-C10-O12-H23 178°	1.27

CC(=O)OCC(=N)P(C)C:

conformer	shape	energy above the lowest (kcal/mol)
1	C1-C2-O4-C5 -179°; C2-O4-C5-C6 81°; O4-C5-C6-N7 19°; C5-C6-P8-C9 76°	0.00
2	C1-C2-O4-C5 179°; C2-O4-C5-C6 -176°; O4-C5-C6-N7 4°; C5-C6-P8-C9 -162°	0.57
3	C1-C2-O4-C5 180°; C2-O4-C5-C6 88°; O4-C5-C6-N7 7°; C5-C6-P8-C9 -158°	0.84
4	C1-C2-O4-C5 -177°; C2-O4-C5-C6 84°; O4-C5-C6-N7 -92°; C5-C6-P8-C9 -165°	1.84
5	C1-C2-O4-C5 180°; C2-O4-C5-C6 179°; O4-C5-C6-N7 0°; C5-C6-P8-C9 133°	2.01